Computed reaction enthalpies from bond strengths (isolated molecules, 298.15 K, bond dissociation enthalpies in kcal/mol, ±0.6 kcal/mol):

COC(=O)CC=NCNC(C)=O + OO -> COC(=O)CC(O)=NCNC(C)=O + O: ΔH -81.7 kcal/mol
  broken: C-H in COC(=O)CC=NCNC(C)=O 100.1, O-O in OO 50.1
  formed: C-O in COC(=O)CC(O)=NCNC(C)=O 113.3, H-O in O 118.6